Reaction enthalpies from bond strengths (computed, isolated molecules, 298.15 K, bond dissociation enthalpies in kJ/mol, ±2 kJ/mol)

NCOC(=O)c1ccnc(S)n1 + O → O=C(O)c1ccnc(S)n1 + NCO: ΔH 8 kJ/mol
  broken: C-O in NCOC(=O)c1ccnc(S)n1 423, O-H in O 496
  formed: C-O in O=C(O)c1ccnc(S)n1 473, O-H in NCO 438

CS(=O)C(Cl)CB(O)O + CCl → C + CS(=O)C(Cl)C(Cl)B(O)O: ΔH 10 kJ/mol
  broken: H-C in CS(=O)C(Cl)CB(O)O 397, C-Cl in CCl 350
  formed: H-C in C 438, C-Cl in CS(=O)C(Cl)C(Cl)B(O)O 299

CN=C(CCC(=O)O)OC + N → CN + COC(=N)CCC(=O)O: ΔH 16 kJ/mol
  broken: C-N in CN=C(CCC(=O)O)OC 331, N-H in N 449
  formed: C-N in CN 352, N-H in COC(=N)CCC(=O)O 412